Computed geometry (gas phase, Å, at the energy minimum)

**CC(=O)C(=O)CCC(=O)C(C)C, C9H14O3**

26
CC(=O)C(=O)CCC(=O)C(C)C
C 0.1476 -2.8692 2.4330
C 0.1917 -1.3948 2.6806
O -0.4919 -0.8132 3.4923
C 1.2069 -0.6021 1.8519
O 2.1801 -1.1620 1.3968
C 0.9636 0.8766 1.6706
C 1.0087 1.2145 0.1885
C -0.0266 0.4289 -0.5824
O -0.5996 -0.5109 -0.0674
C -0.3261 0.8715 -1.9983
C -0.7610 -0.2980 -2.8664
C -1.4156 1.9472 -1.9318
H 1.1454 -3.2918 2.5338
H -0.1695 -3.0384 1.4036
H -0.5463 -3.3363 3.1236
H 0.0073 1.1465 2.1108
H 1.7514 1.4133 2.2000
H 1.9835 0.9507 -0.2317
H 0.8702 2.2817 0.0099
H 0.5827 1.3242 -2.4036
H 0.0146 -1.0601 -2.9221
H -0.9809 0.0458 -3.8762
H -1.6552 -0.7600 -2.4530
H -1.1201 2.7920 -1.3102
H -2.3311 1.5223 -1.5211
H -1.6296 2.3218 -2.9314

Rotational constants (GHz): 1.647, 0.514, 0.488

**O/C(=C\Cc1ccccc1)Cc1ccc(F)cc1, C16H15FO**

33
O/C(=C\Cc1ccccc1)Cc1ccc(F)cc1
O -0.1251 -1.6517 0.7597
C -0.5456 -0.6176 1.5415
C 0.2622 0.2112 2.2136
C 1.7679 0.1387 2.2129
C 2.3863 -0.0470 0.8438
C 3.3507 -1.0292 0.6213
C 3.9213 -1.1981 -0.6388
C 3.5297 -0.3844 -1.6933
C 2.5630 0.5964 -1.4835
C 1.9950 0.7608 -0.2278
C -2.0391 -0.4972 1.5159
C -2.5219 0.0194 0.1819
C -2.7883 1.3757 0.0064
C -3.1856 1.8782 -1.2283
C -3.3062 0.9979 -2.2865
F -3.6875 1.4728 -3.4863
C -3.0511 -0.3544 -2.1537
C -2.6588 -0.8367 -0.9103
H 0.8236 -1.5751 0.6028
H -0.2124 0.9848 2.8001
H 2.1127 -0.6696 2.8640
H 2.1582 1.0608 2.6466
H 3.6573 -1.6668 1.4410
H 4.6655 -1.9667 -0.7929
H 3.9674 -0.5149 -2.6725
H 2.2471 1.2282 -2.3016
H 1.2264 1.5072 -0.0739
H -2.3536 0.1746 2.3123
H -2.4713 -1.4800 1.7119
H -2.6845 2.0524 0.8447
H -3.4001 2.9264 -1.3743
H -3.1591 -1.0069 -3.0073
H -2.4444 -1.8893 -0.7895

Rotational constants (GHz): 0.667, 0.242, 0.203

**CC(C)[C@H](O)C[C@H]1CC[C@@H](C)[C@@H](CCc2ccccc2)C1, C20H32O**

53
CC(C)[C@H](O)C[C@H]1CC[C@@H](C)[C@@H](CCc2ccccc2)C1
C -5.1860 -2.2408 2.4557
C -3.8121 -1.6732 2.7929
C -3.9456 -0.5482 3.8135
C -3.1046 -1.2017 1.5270
O -3.0299 -2.3340 0.6628
C -1.7192 -0.6271 1.7936
C -0.9221 -0.2450 0.5479
C -1.6352 0.8027 -0.3051
C -0.7862 1.2249 -1.5002
C 0.5939 1.7469 -1.0939
C 0.5019 3.1051 -0.4019
C 1.3114 0.6767 -0.2559
C 2.7115 1.0816 0.1983
C 3.6689 1.4558 -0.9382
C 3.8428 0.3461 -1.9415
C 3.3707 0.4680 -3.2468
C 3.5031 -0.5758 -4.1582
C 4.1133 -1.7628 -3.7736
C 4.5960 -1.8954 -2.4748
C 4.4611 -0.8500 -1.5702
C 0.4639 0.2595 0.9447
H -5.6756 -2.6169 3.3538
H -5.8220 -1.4611 2.0302
H -5.1118 -3.0493 1.7337
H -3.1975 -2.4721 3.2193
H -4.5485 -0.8788 4.6587
H -4.4466 0.3148 3.3689
H -2.9832 -0.2193 4.2006
H -3.7353 -0.4315 1.0622
H -2.5749 -2.0707 -0.1389
H -1.1500 -1.3587 2.3755
H -1.8225 0.2689 2.4113
H -0.7653 -1.1398 -0.0692
H -1.8640 1.6706 0.3219
H -2.5953 0.4221 -0.6608
H -0.6520 0.3604 -2.1579
H -1.3115 1.9858 -2.0818
H 1.1656 1.8896 -2.0147
H -0.0127 3.0463 0.5567
H 1.4891 3.5290 -0.2196
H -0.0487 3.8079 -1.0282
H 1.4175 -0.2038 -0.9014
H 2.6456 1.9173 0.8998
H 3.1411 0.2467 0.7587
H 4.6396 1.7090 -0.5065
H 3.3121 2.3511 -1.4500
H 2.8965 1.3911 -3.5552
H 3.1295 -0.4596 -5.1661
H 4.2183 -2.5751 -4.4786
H 5.0809 -2.8121 -2.1692
H 4.8448 -0.9604 -0.5635
H 0.3511 1.1062 1.6307
H 0.9879 -0.5210 1.5035

Rotational constants (GHz): 0.567, 0.123, 0.114

**N#CC[C@H](CN)c1ccc(N)cc1, C10H13N3**

26
N#CC[C@H](CN)c1ccc(N)cc1
N 4.8687 0.1135 -0.0502
C 3.7754 -0.2467 0.0622
C 2.3786 -0.6592 0.1877
C 1.4280 0.4487 -0.2876
C 1.5275 1.6753 0.6271
N 1.1226 1.3379 1.9887
C 0.0046 -0.0425 -0.3986
C -0.5720 -0.9016 0.5382
C -1.9005 -1.2942 0.4349
C -2.6980 -0.8390 -0.6153
N -4.0491 -1.1843 -0.6873
C -2.1304 0.0212 -1.5566
C -0.8025 0.4068 -1.4441
H 2.1877 -0.8837 1.2359
H 2.2281 -1.5671 -0.3948
H 1.7482 0.7640 -1.2832
H 2.5659 2.0085 0.6556
H 0.9349 2.4812 0.1823
H 1.4053 2.0654 2.6297
H 0.1153 1.2649 2.0476
H 0.0148 -1.2706 1.3680
H -2.3247 -1.9575 1.1779
H -4.2772 -2.0538 -0.2349
H -4.4369 -1.1445 -1.6149
H -2.7320 0.3868 -2.3789
H -0.3824 1.0707 -2.1895

Rotational constants (GHz): 1.933, 0.386, 0.376

**N#Cc1ccc(-c2cccc(Br)c2)cc1, C13H8BrN**

23
N#Cc1ccc(-c2cccc(Br)c2)cc1
N 1.8955 -3.4105 4.3744
C 1.5181 -2.7325 3.5146
C 1.0506 -1.8926 2.4506
C 1.3348 -0.5262 2.4644
C 0.8808 0.2805 1.4330
C 0.1411 -0.2558 0.3753
C -0.3355 0.6110 -0.7231
C -0.8050 1.9006 -0.4639
C -1.2486 2.7109 -1.5009
C -1.2309 2.2538 -2.8137
C -0.7633 0.9709 -3.0636
Br -0.7200 0.3317 -4.8403
C -0.3181 0.1471 -2.0407
C -0.1363 -1.6258 0.3752
C 0.3117 -2.4418 1.4018
H 1.9147 -0.1092 3.2745
H 1.1226 1.3340 1.4353
H -0.8457 2.2604 0.5546
H -1.6182 3.7038 -1.2883
H -1.5722 2.8770 -3.6263
H 0.0628 -0.8374 -2.2700
H -0.7265 -2.0517 -0.4240
H 0.0876 -3.4984 1.4009

Rotational constants (GHz): 1.252, 0.171, 0.154

**O=C(COC(F)(F)F)OC(=O)CB(O)O, C5H6BF3O6**

21
O=C(COC(F)(F)F)OC(=O)CB(O)O
O 1.3091 -1.5230 -1.8803
C 1.2990 -0.4545 -1.3564
C 2.5117 0.4548 -1.3238
O 2.4621 1.4657 -0.3277
C 2.8656 1.0703 0.8922
F 2.2079 -0.0147 1.3156
F 4.1649 0.7627 0.9179
F 2.6500 2.0557 1.7369
O 0.1895 0.1568 -0.8327
C -0.8157 -0.6130 -0.2693
O -0.6114 -1.7202 0.1374
C -2.1001 0.1449 -0.2129
B -3.1856 -0.4398 0.7882
O -4.2794 0.3358 1.0112
O -3.0737 -1.6461 1.3891
H 2.5614 0.9783 -2.2752
H 3.3964 -0.1699 -1.2223
H -1.8899 1.1951 -0.0133
H -2.5167 0.1300 -1.2256
H -4.8980 -0.0894 1.6093
H -2.2471 -2.0795 1.1417

Rotational constants (GHz): 1.030, 0.293, 0.261